Calculated reaction energies (gas phase, 298.15 K, ±0.03 eV)

| reaction | ΔH (eV) | ΔG (eV) |
| --- | --- | --- |
| C=CCC=Cc1cccc(C)c1 + water, O → Cc1cccc(C=CCC(C)O)c1 | -0.610 | -0.103 |
| C=CCC=Cc1cccc(C)c1 + bromine, BrBr → C=CCC(Br)C(Br)c1cccc(C)c1 | -1.176 | -0.636 |
| C=CCC=Cc1cccc(C)c1 + bromine, BrBr → Cc1cccc(C=CCC(Br)CBr)c1 | -1.299 | -0.754 |
| C=CCC=Cc1cccc(C)c1 + chlorine, ClCl → C=CCC=Cc1cccc(CCl)c1 + hydrogen chloride, Cl | -1.181 | -1.129 |
| O=CC1CCN(Br)C1 + water, O → OC(O)C1CCN(Br)C1 | -0.456 | 0.077 |
| O=CC1CCN(Br)C1 + hydrogen peroxide, OO → O=C(O)C1CCN(Br)C1 + water, O | -3.856 | -3.789 |
| O=CC1CCN(Br)C1 + methylamine, CN → CN=CC1CCN(Br)C1 + water, O | -0.236 | -0.177 |
| O=CC1CCN(Br)C1 + hydrogen cyanide, C#N → N#CC(O)C1CCN(Br)C1 | -0.702 | -0.183 |
| CS(=O)(=O)CNC(=O)C(N)CO + chlorine, ClCl → NC(CO)C(=O)NCS(=O)(=O)CCl + hydrogen chloride, Cl | -0.906 | -0.878 |
| CS(=O)(=O)CNC(=O)C(N)CO + methane, C → CC(N)CO + CS(=O)(=O)CNC=O | 0.515 | 0.357 |
| CS(=O)(=O)CNC(=O)C(N)CO + chlorine, ClCl → CS(=O)(=O)CNC(=O)C(N)(Cl)CO + hydrogen chloride, Cl | -1.276 | -1.253 |
| CS(=O)(=O)CNC(=O)C(N)CO → C=C(N)C(=O)NCS(C)(=O)=O + water, O | 0.288 | -0.249 |
| CN(C)[SiH2]OCCF + chlorine, ClCl → CN(CCl)[SiH2]OCCF + hydrogen chloride, Cl | -1.398 | -1.390 |
| CN(C)[SiH2]OCCF + methane, C → CCO[SiH2]N(C)C + fluoromethane, CF | 0.253 | 0.158 |
| CN(C)[SiH2]OCCF + chlorine, ClCl → CN(C)[SiH2]OCC(F)Cl + hydrogen chloride, Cl | -1.348 | -1.319 |
| CN(C)[SiH2]OCCF + methane, C → CCF + CO[SiH2]N(C)C | 0.231 | 0.090 |